Isomers (calculated, gas phase, 298.15 K)

C15H21N3O2S3 (±0.3 kcal/mol)

isomer	ΔH relative to the lowest isomer listed (kcal/mol)
C#C[C@H]1S[C@H](C(C)=O)[C@@H](NC(=O)[C@@H]2C[C@@H]3CSS[C@H]32)C[C@@H]1NN	19.7
C#C[C@H]1S[C@H](C(C)=O)[C@@H](NC(=O)[C@H]2C[C@H]3CSS[C@H]32)C[C@@H]1NN	4.0
C#C[C@H]1S[C@H](C(C)=O)[C@@H](NC(=O)[C@@H]2C[C@H]3CSS[C@H]32)C[C@H]1NN	0.0

C4H8O3S (±0.18 kcal/mol)

isomer	ΔH relative to the lowest isomer listed (kcal/mol)
C[S@](=O)/C=C\OCO	0.3
C[S@](=O)/C=C/OCO	0.0

C12H12O2 (±0.6 kcal/mol)

isomer	ΔH relative to the lowest isomer listed (kcal/mol)
O=C(O)c1cccc(/C=C/C2CC2)c1	6.7
C=Cc1cccc(/C=C/CC(=O)O)c1	0.0

C9H17FN2O2S (±0.2 kcal/mol)

isomer	ΔH relative to the lowest isomer listed (kcal/mol)
CS(=O)(=O)[C@H]1CC[C@H]2CNCN[C@@]2(F)C1	4.8
CS(=O)(=O)[C@H]1CC[C@H]2CNCN[C@]2(F)C1	3.8
CS(=O)(=O)[C@H]1CC[C@@H]2CNCN[C@]2(F)C1	0.8
CS(=O)(=O)[C@H]1CC[C@@H]2CNCN[C@@]2(F)C1	0.0

C8H15FO (±0.2 kcal/mol)

isomer	ΔH relative to the lowest isomer listed (kcal/mol)
OCC[C@H]1CCC[C@H](F)C1	2.1
OCC[C@H]1CCC[C@@H](F)C1	0.0

C12H13ClO (±0.2 kcal/mol)

isomer	ΔH relative to the lowest isomer listed (kcal/mol)
C=C[C@H](O/C=C/CCl)c1ccccc1	0.0
C=C[C@H](O/C=C\CCl)c1ccccc1	0.0

C13H15ClFN3O3 (±0.3 kcal/mol)

isomer	ΔH relative to the lowest isomer listed (kcal/mol)
C#C[C@](c1ccno1)([C@@H](F)C#N)[C@H](OC)N(C)COCCl	2.6
C#C[C@](c1ccno1)([C@@H](F)C#N)[C@@H](OC)N(C)COCCl	1.9
C#C[C@](c1ccno1)([C@H](F)C#N)[C@H](OC)N(C)COCCl	0.2
C#C[C@@](c1ccno1)([C@@H](F)C#N)[C@H](OC)N(C)COCCl	0.0

C12H13NO2 (±0.2 kcal/mol)

isomer	ΔH relative to the lowest isomer listed (kcal/mol)
CC(=O)/C=N\C(=O)CCc1ccccc1	3.3
CC(=O)/C=N/C(=O)CCc1ccccc1	0.0